## Conformers of CC(=O)NC(=O)[C@@H]1CC[C@@H](CC(F)F)N1, computed (gas phase, atoms numbered as in the SMILES, hydrogens last, ±0.1 kcal/mol)

conformer,shape,ΔE (kcal/mol)
1,C1-C2-N4-C5 0°; C2-N4-C5-O6 -2°; N4-C5-C7-C8 136°; C9-C10-C11-C12 -175°; C10-C11-C12-F13 64°; hydrogen bond N4-H···N15 2.11 Å,0.00
2,C1-C2-N4-C5 -1°; C2-N4-C5-O6 0°; N4-C5-C7-C8 102°; C9-C10-C11-C12 -176°; C10-C11-C12-F13 -70°; hydrogen bond N4-H···N15 2.15 Å,0.36
3,C1-C2-N4-C5 -1°; C2-N4-C5-O6 0°; N4-C5-C7-C8 123°; C9-C10-C11-C12 46°; C10-C11-C12-F13 176°; hydrogen bond N4-H···N15 2.09 Å,0.80
4,C1-C2-N4-C5 0°; C2-N4-C5-O6 2°; N4-C5-C7-C8 99°; C9-C10-C11-C12 -175°; C10-C11-C12-F13 54°; hydrogen bond N4-H···N15 2.14 Å,0.94
5,C1-C2-N4-C5 -175°; C2-N4-C5-O6 174°; N4-C5-C7-C8 -70°; C9-C10-C11-C12 -168°; C10-C11-C12-F13 -55°,2.79